## Computed geometry and vibrations of C1CC[C@@H]2N[C@H]3CNN[C@@H]3[C@@H]2C1, C9H17N3 (gas phase, Å, at the energy minimum)

Vibrational wavenumbers, cm⁻¹: 54, 119, 160, 182, 212, 256, 355, 362, 410, 419, 463, 571, 580, 644, 677, 731, 765, 784, 802, 833, 866, 869, 923, 928, 955, 977, 991, 1009, 1038, 1056, 1077, 1091, 1114, 1127, 1134, 1156, 1178, 1180, 1190, 1215, 1238, 1252, 1262, 1283, 1305, 1313, 1328, 1336, 1349, 1358, 1377, 1378, 1378, 1389, 1410, 1417, 1438, 1446, 1488, 1492, 1497, 1511, 1521, 1525, 2947, 3020, 3025, 3032, 3033, 3036, 3041, 3046, 3060, 3073, 3076, 3085, 3099, 3106, 3479, 3530, 3541
Zero-point energy: 167.2 kcal/mol
Entropy at 298.15 K (vibrations below 60 cm^-1 counted as 60): 408.3 J/(mol K)
Rotational constants (GHz): 2.027, 0.691, 0.568

29
C1CC[C@@H]2N[C@H]3CNN[C@@H]3[C@@H]2C1 C9H17N3
H -0.909 3.225 0.141
C -1.485 2.453 -0.376
H 1.333 0.212 -2.145
N 0.531 -2.135 1.434
H -2.233 2.975 -0.972
H -0.129 2.310 -2.061
H 1.255 1.963 -0.143
N 1.277 -3.106 0.619
H 0.006 -1.432 -1.009
N 1.462 0.119 -1.146
C 1.006 -1.158 -0.639
C 0.618 1.123 -0.429
H 2.038 -3.412 1.208
C -1.426 0.203 0.826
H -1.057 0.849 -1.760
H -1.755 -0.289 1.742
H 0.320 1.021 1.744
C 0.904 -0.864 0.838
C 1.848 -2.412 -0.589
H -0.444 -2.320 1.221
H 1.743 -3.063 -1.455
H -3.196 1.327 0.352
C -0.529 1.672 -1.271
C 0.083 0.414 0.870
C -2.169 1.531 0.654
H -1.683 -0.468 0.003
H -2.225 2.039 1.618
H 2.899 -2.147 -0.458
H 1.916 -0.630 1.180